# Computed effects of one substituent (isolated molecules, 298.15 K, ±2 kJ/mol)

## Bond dissociation enthalpy

| substituent | molecule | product | bond dissociation enthalpy (kJ/mol) |
| --- | --- | --- | --- |
| vinyl | C=CCC(=S)OCc1ccco1 | C=CC[C]=S + [O]Cc1ccco1 | 400 |
| chloro | S=C(CCl)OCc1ccco1 | S=[C]CCl + [O]Cc1ccco1 | 400 |
| H | CC(=S)OCc1ccco1 | C[C]=S + [O]Cc1ccco1 | 401 |
| isopropenyl | C=C(C)CC(=S)OCc1ccco1 | C=C(C)C[C]=S + [O]Cc1ccco1 | 401 |
| carbamoyl | NC(=O)CC(=S)OCc1ccco1 | NC(=O)C[C]=S + [O]Cc1ccco1 | 402 |
| phenyl | S=C(Cc1ccccc1)OCc1ccco1 | S=[C]Cc1ccccc1 + [O]Cc1ccco1 | 407 |
| 4-fluorophenyl | Fc1ccc(CC(=S)OCc2ccco2)cc1 | Fc1ccc(C[C]=S)cc1 + [O]Cc1ccco1 | 408 |
| 4-chlorophenyl | S=C(Cc1ccc(Cl)cc1)OCc1ccco1 | S=[C]Cc1ccc(Cl)cc1 + [O]Cc1ccco1 | 409 |

## Proton affinity

| substituent | molecule | product | proton affinity (kJ/mol) |
| --- | --- | --- | --- |
| trifluoromethyl | COCNc1cccc(C(F)(F)F)c1 | COC[NH2+]c1cccc(C(F)(F)F)c1 | 880 |
| methylsulfonyl | COCNc1cccc(S(C)(=O)=O)c1 | COC[NH2+]c1cccc(S(C)(=O)=O)c1 | 880 |
| formyl | COCNc1cccc(C=O)c1 | COC[NH2+]c1cccc(C=O)c1 | 889 |
| fluoro | COCNc1cccc(F)c1 | COC[NH2+]c1cccc(F)c1 | 890 |
| methoxycarbonyl | COCNc1cccc(C(=O)OC)c1 | COC[NH2+]c1cccc(C(=O)OC)c1 | 904 |
| H | COCNc1ccccc1 | COC[NH2+]c1ccccc1 | 909 |
| hydroxy | COCNc1cccc(O)c1 | COC[NH2+]c1cccc(O)c1 | 910 |
| methylthio | COCNc1cccc(SC)c1 | COC[NH2+]c1cccc(SC)c1 | 913 |
| ethyl | CCc1cccc(NCOC)c1 | CCc1cccc([NH2+]COC)c1 | 917 |
| hydroxymethyl | COCNc1cccc(CO)c1 | COC[NH2+]c1cccc(CO)c1 | 920 |
| tert-butyl | COCNc1cccc(C(C)(C)C)c1 | COC[NH2+]c1cccc(C(C)(C)C)c1 | 920 |
| cyclopropyl | COCNc1cccc(C2CC2)c1 | COC[NH2+]c1cccc(C2CC2)c1 | 924 |